**Computed geometry and vibrations (isolated molecules, Å, at the energy minimum)**

CC(=O)c1ccnc([P@](C)CC(=O)Nc2nnno2)c1/C=N\O, C12H13N6O4P:

Harmonic vibrations (cm^-1): 19, 29, 36, 51, 64, 87, 96, 108, 125, 137, 146, 161, 170, 189, 190, 213, 225, 233, 248, 309, 317, 329, 346, 363, 372, 409, 450, 482, 519, 534, 549, 601, 620, 624, 645, 649, 665, 682, 722, 744, 754, 770, 775, 802, 806, 826, 857, 876, 878, 895, 907, 917, 943, 968, 990, 1002, 1026, 1043, 1043, 1086, 1096, 1118, 1142, 1210, 1216, 1224, 1248, 1256, 1300, 1320, 1327, 1387, 1399, 1407, 1450, 1452, 1458, 1463, 1472, 1476, 1480, 1488, 1523, 1587, 1608, 1620, 1688, 1752, 1804, 3042, 3055, 3060, 3132, 3135, 3136, 3147, 3160, 3181, 3189, 3217, 3514, 3585
Zero-point energy: 163.2 kcal/mol
Entropy at 298.15 K (vibrations below 60 cm^-1 counted as 60): 647.6 J/(mol K)
Rotational constants (GHz): 0.333, 0.193, 0.137

36
CC(=O)c1ccnc([P@](C)CC(=O)Nc2nnno2)c1/C=N\O
C -1.206 2.268 3.179
C -2.046 2.166 1.936
O -3.251 2.281 1.983
C -1.400 1.975 0.584
C -2.097 2.476 -0.508
C -1.565 2.330 -1.781
N -0.410 1.712 -2.020
C 0.274 1.225 -0.977
P 1.856 0.333 -1.346
C 2.392 1.288 -2.813
C 1.135 -1.142 -2.250
C 1.255 -2.422 -1.470
O 2.053 -3.288 -1.717
N 0.353 -2.526 -0.401
C 0.318 -3.540 0.501
N -0.431 -3.530 1.580
N -0.171 -4.733 2.167
N 0.645 -5.417 1.527
O 1.019 -4.638 0.359
C -0.174 1.337 0.348
C 0.624 0.683 1.415
N 0.277 -0.379 2.037
O -0.985 -0.821 1.621
H -1.033 1.270 3.581
H -1.760 2.849 3.911
H -0.238 2.726 2.986
H -3.048 2.964 -0.350
H -2.090 2.714 -2.646
H 2.705 2.280 -2.492
H 1.592 1.383 -3.543
H 3.251 0.781 -3.251
H 1.723 -1.281 -3.154
H 0.102 -0.931 -2.529
H -0.237 -1.741 -0.153
H 1.598 1.065 1.688
H -1.029 -1.719 1.997

CC(=O)c1ccnc2ncnnc12, C8H6N4O:

Harmonic vibrations (cm^-1): 41, 88, 149, 175, 192, 200, 331, 353, 396, 470, 476, 523, 546, 562, 623, 637, 694, 704, 844, 854, 893, 900, 975, 986, 1001, 1011, 1042, 1050, 1103, 1150, 1193, 1276, 1300, 1324, 1388, 1402, 1418, 1460, 1467, 1479, 1505, 1561, 1599, 1629, 1751, 3059, 3137, 3168, 3174, 3210, 3215
Zero-point energy: 85.3 kcal/mol
Entropy at 298.15 K (vibrations below 60 cm^-1 counted as 60): 415.1 J/(mol K)
Rotational constants (GHz): 1.366, 0.768, 0.503

19
CC(=O)c1ccnc2ncnnc12
C 0.589 -1.968 -1.824
C 0.646 -1.948 -0.325
O 0.920 -2.936 0.321
C 0.420 -0.655 0.429
C 1.059 -0.497 1.629
C 0.906 0.708 2.360
N 0.173 1.727 1.981
C -0.485 1.586 0.801
N -1.257 2.617 0.401
C -1.886 2.432 -0.733
N -1.857 1.324 -1.525
N -1.113 0.325 -1.155
C -0.398 0.428 -0.004
H 1.067 -2.878 -2.173
H 1.073 -1.088 -2.245
H -0.449 -1.935 -2.146
H 1.680 -1.293 2.012
H 1.427 0.821 3.303
H -2.513 3.230 -1.104

CC(=O)c1ccncc1/C=N\O, C8H8N2O2:

Harmonic vibrations (cm^-1): 68, 90, 116, 124, 168, 192, 233, 276, 326, 372, 422, 457, 503, 516, 604, 612, 626, 716, 750, 786, 853, 886, 898, 952, 959, 983, 1003, 1042, 1081, 1102, 1193, 1216, 1270, 1279, 1317, 1344, 1384, 1401, 1437, 1473, 1485, 1523, 1594, 1629, 1689, 1760, 3048, 3132, 3159, 3174, 3178, 3183, 3212, 3837
Zero-point energy: 95.3 kcal/mol
Entropy at 298.15 K (vibrations below 60 cm^-1 counted as 60): 428.7 J/(mol K)
Rotational constants (GHz): 1.367, 0.909, 0.631

20
CC(=O)c1ccncc1/C=N\O
C -1.337 -1.827 0.686
C -1.303 -0.334 0.864
O -2.218 0.275 1.370
C -0.018 0.389 0.554
C 0.433 1.276 1.527
C 1.658 1.908 1.369
N 2.454 1.715 0.315
C 2.008 0.884 -0.623
C 0.787 0.201 -0.579
C 0.473 -0.608 -1.769
N -0.639 -0.737 -2.390
O -1.670 -0.043 -1.758
H -0.937 -2.138 -0.275
H -0.713 -2.272 1.463
H -2.358 -2.176 0.804
H -0.175 1.456 2.401
H 2.023 2.592 2.124
H 2.653 0.749 -1.483
H 1.295 -1.110 -2.263
H -2.419 -0.199 -2.338

CC(=O)c1ccncc1Oc1ccc2cnncc2c1, C15H11N3O2:

Harmonic vibrations (cm^-1): 6, 32, 33, 59, 106, 126, 174, 206, 222, 234, 266, 275, 346, 361, 398, 408, 422, 450, 475, 517, 533, 549, 555, 601, 611, 648, 670, 675, 714, 738, 778, 791, 818, 837, 866, 867, 872, 928, 940, 952, 961, 962, 982, 985, 986, 1006, 1051, 1075, 1099, 1148, 1181, 1199, 1215, 1234, 1256, 1276, 1290, 1297, 1323, 1330, 1342, 1402, 1421, 1436, 1441, 1462, 1469, 1485, 1512, 1526, 1600, 1608, 1633, 1636, 1669, 1748, 3051, 3126, 3165, 3166, 3168, 3174, 3190, 3191, 3199, 3210, 3218
Zero-point energy: 146.0 kcal/mol
Entropy at 298.15 K (vibrations below 60 cm^-1 counted as 60): 529.4 J/(mol K)
Rotational constants (GHz): 0.658, 0.200, 0.186

31
CC(=O)c1ccncc1Oc1ccc2cnncc2c1
C -0.317 2.829 0.928
C -1.412 2.238 1.769
O -1.761 2.764 2.804
C -2.104 0.962 1.348
C -3.008 0.395 2.250
C -3.675 -0.772 1.921
N -3.520 -1.405 0.751
C -2.672 -0.868 -0.117
C -1.943 0.293 0.139
O -1.129 0.779 -0.865
C 0.078 0.162 -1.057
C 0.796 0.627 -2.183
C 2.031 0.112 -2.471
C 2.585 -0.887 -1.639
C 3.853 -1.484 -1.849
N 4.378 -2.407 -1.083
N 3.676 -2.846 0.004
C 2.496 -2.340 0.256
C 1.863 -1.338 -0.527
C 0.590 -0.806 -0.228
H 0.473 2.099 0.755
H -0.707 3.120 -0.046
H 0.081 3.694 1.448
H -3.169 0.887 3.198
H -4.369 -1.222 2.617
H -2.547 -1.366 -1.071
H 0.343 1.391 -2.799
H 2.585 0.463 -3.331
H 4.461 -1.179 -2.693
H 1.998 -2.735 1.134
H 0.045 -1.161 0.635

CC(=O)c1ccnn1C(C)=O, C7H8N2O2:

Harmonic vibrations (cm^-1): 38, 74, 124, 130, 144, 164, 195, 254, 355, 374, 449, 552, 578, 596, 622, 656, 672, 709, 836, 915, 931, 967, 1007, 1034, 1040, 1065, 1077, 1154, 1190, 1261, 1310, 1360, 1387, 1396, 1419, 1470, 1475, 1478, 1483, 1498, 1586, 1749, 1799, 3061, 3071, 3148, 3149, 3159, 3183, 3253, 3279
Zero-point energy: 91.3 kcal/mol
Entropy at 298.15 K (vibrations below 60 cm^-1 counted as 60): 425.5 J/(mol K)
Rotational constants (GHz): 1.567, 1.126, 0.712

19
CC(=O)c1ccnn1C(C)=O
C 2.488 0.304 0.518
C 1.477 1.325 0.067
O 1.811 2.426 -0.312
C 0.018 1.046 0.218
C -0.903 1.877 0.799
C -2.110 1.138 0.817
N -1.965 -0.056 0.278
N -0.653 -0.120 -0.078
C -0.196 -1.191 -0.877
C -1.155 -2.329 -1.040
O 0.901 -1.134 -1.371
H 3.040 -0.053 -0.347
H 3.181 0.803 1.193
H 2.029 -0.547 1.014
H -0.714 2.867 1.170
H -3.074 1.436 1.193
H -2.036 -1.993 -1.581
H -0.647 -3.113 -1.590
H -1.492 -2.686 -0.070

CC(=O)c1ccnnc1, C6H6N2O:

Harmonic vibrations (cm^-1): 52, 147, 170, 206, 359, 372, 397, 454, 599, 604, 672, 764, 771, 874, 953, 975, 1010, 1014, 1050, 1070, 1107, 1122, 1160, 1300, 1312, 1374, 1402, 1476, 1486, 1490, 1594, 1628, 1759, 3048, 3118, 3172, 3197, 3200, 3220
Zero-point energy: 71.0 kcal/mol
Entropy at 298.15 K (vibrations below 60 cm^-1 counted as 60): 365.5 J/(mol K)
Rotational constants (GHz): 3.896, 1.230, 0.940

15
CC(=O)c1ccnnc1
C -0.700 -0.542 -2.222
C 0.079 0.412 -1.360
O 0.661 1.369 -1.823
C 0.128 0.160 0.118
C 0.843 1.008 0.941
C 0.845 0.718 2.300
N 0.201 -0.318 2.838
N -0.492 -1.136 2.050
C -0.526 -0.905 0.739
H -0.621 -0.226 -3.257
H -0.314 -1.556 -2.114
H -1.747 -0.556 -1.920
H 1.372 1.855 0.530
H 1.383 1.333 3.006
H -1.112 -1.617 0.175